## Computed tautomeric equilibria (gas phase, 298.15 K, from a machine-learned potential, ±0.02 eV)

tautomer A: tautomer B, ΔH (A to B) (eV), ΔG (A to B) (eV), B at equilibrium (%)
NC(=O)c1cc([N+](=O)[O-])ccn1: N=C(O)c1cc([N+](=O)[O-])ccn1, 0.517, 0.541, <1
NC(=O)c1ccnc(-c2ccccc2)c1: N=C(O)c1ccnc(-c2ccccc2)c1, 0.490, 0.503, <1
NC(=O)c1ccnc(C(=O)O)c1: N=C(O)c1ccnc(C(=O)O)c1, 0.510, 0.529, <1
NC(=O)c1ccnc(C(F)(F)F)c1: N=C(O)c1ccnc(C(F)(F)F)c1, 0.495, 0.511, <1
NC(=O)c1ccnc(C(N)=O)c1: N=C(O)c1cc(C(N)=O)ccn1, 0.509, 0.532, <1
NC(=O)c1ccnc(C(N)=O)c1: N=C(O)c1ccnc(C(N)=O)c1, 0.508, 0.525, <1
NC(=O)c1ccnc(C(N)=O)c1: N=C(O)c1ccnc(C(=N)O)c1, 1.019, 1.060, <1
NC(=O)c1ccnc(C2CC2)c1: N=C(O)c1ccnc(C2CC2)c1, 0.489, 0.504, <1
NC(=O)c1ccnc(CO)c1: N=C(O)c1ccnc(CO)c1, 0.486, 0.501, <1
NC(=O)c1ccnc(Cc2ccccc2)c1: N=C(O)C1=CC(=Cc2ccccc2)NC=C1, 1.185, 1.193, <1
NC(=O)c1ccnc(Cc2ccccc2)c1: N=C(O)c1ccnc(Cc2ccccc2)c1, 0.500, 0.513, <1
NC(=O)c1ccnc(Cc2ccccc2)c1: NC(=O)C1=CC(=Cc2ccccc2)NC=C1, 0.714, 0.711, <1
NCc1cc(N)ccn1: N=c1cc[nH]c(CN)c1, 0.597, 0.610, <1
NCc1cc(S)ccn1: NCC1=NC=CC(=S)C1, 0.993, 0.970, <1
NCc1cc(S)ccn1: NCc1cc(=S)cc[nH]1, 0.153, 0.186, <1
NCc1ccnc(C(N)=O)c1: N=C(O)c1cc(CN)ccn1, 0.592, 0.607, <1
NCc1ccnc(S)c1: NCc1cc[nH]c(=S)c1, 0.033, 0.054, 11